Conformers, calculated (isolated molecules, atoms numbered as in the SMILES, hydrogens last, from a machine-learned potential, ±0.4 kJ/mol)

**C=C[C@@H](C(N)=O)C(C)(C)OC(=O)c1ccc2c(c1)[C@@](N)(O)CSC2**

conformer,shape,relative energy (kJ/mol)
1,C1-C2-C3-C4 133°; C2-C3-C4-N5 -125°; C3-C4-N5-H29 1°; C2-C3-C7-C8 -50°; C3-C7-O10-C11 62°,0.00
2,C1-C2-C3-C4 -8°; C2-C3-C4-N5 -123°; C3-C4-N5-H29 -174°; C2-C3-C7-C8 -56°; C3-C7-O10-C11 -59°,0.51
3,C1-C2-C3-C4 126°; C2-C3-C4-N5 -121°; C3-C4-N5-H29 175°; C2-C3-C7-C8 -177°; C3-C7-O10-C11 -179°,0.92
4,C1-C2-C3-C4 113°; C2-C3-C4-N5 -33°; C3-C4-N5-H29 0°; C2-C3-C7-C8 162°; C3-C7-O10-C11 59°,3.37
5,C1-C2-C3-C4 113°; C2-C3-C4-N5 -36°; C3-C4-N5-H29 -175°; C2-C3-C7-C8 163°; C3-C7-O10-C11 58°,8.55

**C=C[C@@H](C(N)=O)C(C)(C)OC(=O)c1ccc2c(c1)[C@](N)(O)CSC2**

conformer,shape,relative energy (kJ/mol)
1,C1-C2-C3-C4 111°; C2-C3-C4-N5 62°; C3-C4-N5-H29 15°; C2-C3-C7-C8 -174°; C3-C7-O10-C11 -179°,0.00
2,C1-C2-C3-C4 114°; C2-C3-C4-N5 -36°; C3-C4-N5-H29 -175°; C2-C3-C7-C8 -71°; C3-C7-O10-C11 58°,0.64
3,C1-C2-C3-C4 132°; C2-C3-C4-N5 -131°; C3-C4-N5-H29 -11°; C2-C3-C7-C8 -50°; C3-C7-O10-C11 -60°,4.67
4,C1-C2-C3-C4 112°; C2-C3-C4-N5 62°; C3-C4-N5-H29 17°; C2-C3-C7-C8 63°; C3-C7-O10-C11 -179°,12.64
5,C1-C2-C3-C4 112°; C2-C3-C4-N5 -32°; C3-C4-N5-H29 -173°; C2-C3-C7-C8 -72°; C3-C7-O10-C11 58°,13.13

**C=C[C@@H]([C@@H](N)N(C)C)[C@@](C)(OC)c1cncnc1C(F)(F)C#N**

conformer,shape,relative energy (kJ/mol)
1,C1-C2-C3-C4 105°; C2-C3-C4-N5 -53°; C3-C4-N5-H29 37°; C3-C4-N6-C7 156°; C2-C3-C9-C10 -42°,0.00
2,C1-C2-C3-C4 136°; C2-C3-C4-N5 171°; C3-C4-N5-H29 173°; C3-C4-N6-C7 165°; C2-C3-C9-C10 31°,1.84
3,C1-C2-C3-C4 134°; C2-C3-C4-N5 -167°; C3-C4-N5-H29 65°; C3-C4-N6-C7 167°; C2-C3-C9-C10 -53°,5.43
4,C1-C2-C3-C4 106°; C2-C3-C4-N5 -57°; C3-C4-N5-H29 -174°; C3-C4-N6-C7 -79°; C2-C3-C9-C10 51°,5.69
5,C1-C2-C3-C4 126°; C2-C3-C4-N5 -172°; C3-C4-N5-H29 61°; C3-C4-N6-C7 166°; C2-C3-C9-C10 165°,7.53

**C=C[C@@H]([C@H](N)N(C)C)[C@@](C)(OC)c1cncnc1C(F)(F)C#N**

conformer,shape,relative energy (kJ/mol)
1,C1-C2-C3-C4 -24°; C2-C3-C4-N5 -64°; C3-C4-N5-H29 168°; C3-C4-N6-C7 -162°; C2-C3-C9-C10 -77°,0.00
2,C1-C2-C3-C4 111°; C2-C3-C4-N5 -59°; C3-C4-N5-H29 46°; C3-C4-N6-C7 66°; C2-C3-C9-C10 168°,1.72
3,C1-C2-C3-C4 112°; C2-C3-C4-N5 27°; C3-C4-N5-H29 -172°; C3-C4-N6-C7 56°; C2-C3-C9-C10 178°,11.53
4,C1-C2-C3-C4 -24°; C2-C3-C4-N5 -63°; C3-C4-N5-H29 167°; C3-C4-N6-C7 -162°; C2-C3-C9-C10 -80°,15.23
5,C1-C2-C3-C4 129°; C2-C3-C4-N5 54°; C3-C4-N5-H29 154°; C3-C4-N6-C7 -50°; C2-C3-C9-C10 -52°,15.29

**C=C[C@@H]([C@H](N)N(C)C)[C@](C)(OC)c1cncnc1C(F)(F)C#N**

conformer,shape,relative energy (kJ/mol)
1,C1-C2-C3-C4 134°; C2-C3-C4-N5 65°; C3-C4-N5-H29 39°; C3-C4-N6-C7 174°; C2-C3-C9-C10 66°; hydrogen bond N5-H···O11 1.99 Å,0.00
2,C1-C2-C3-C4 -33°; C2-C3-C4-N5 -61°; C3-C4-N5-H29 -51°; C3-C4-N6-C7 70°; C2-C3-C9-C10 -84°,0.12
3,C1-C2-C3-C4 121°; C2-C3-C4-N5 29°; C3-C4-N5-H29 60°; C3-C4-N6-C7 -73°; C2-C3-C9-C10 44°,1.95
4,C1-C2-C3-C4 -46°; C2-C3-C4-N5 -56°; C3-C4-N5-H29 174°; C3-C4-N6-C7 -161°; C2-C3-C9-C10 39°,8.90
5,C1-C2-C3-C4 -11°; C2-C3-C4-N5 -51°; C3-C4-N5-H29 -56°; C3-C4-N6-C7 -151°; C2-C3-C9-C10 25°,13.45

**C=C[C@@H]([C@@H](/N=C/c1nn[nH]n1)Oc1ccoc1)S(N)(=O)=O**

conformer,shape,relative energy (kJ/mol)
1,C1-C2-C3-C4 127°; C2-C3-C4-N5 172°; C3-C4-N5-C6 115°; N5-C6-C7-N8 9°; C3-C4-O12-C13 157°,0.00
2,C1-C2-C3-C4 128°; C2-C3-C4-N5 -67°; C3-C4-N5-C6 112°; N5-C6-C7-N8 178°; C3-C4-O12-C13 160°,2.71
3,C1-C2-C3-C4 123°; C2-C3-C4-N5 -180°; C3-C4-N5-C6 144°; N5-C6-C7-N8 -174°; C3-C4-O12-C13 -56°; hydrogen bond N19-H···N5 2.18 Å,6.69
4,C1-C2-C3-C4 118°; C2-C3-C4-N5 -73°; C3-C4-N5-C6 112°; N5-C6-C7-N8 -179°; C3-C4-O12-C13 158°,9.42
5,C1-C2-C3-C4 115°; C2-C3-C4-N5 -76°; C3-C4-N5-C6 115°; N5-C6-C7-N8 1°; C3-C4-O12-C13 145°,13.52